Calculated isomers (isolated molecules, 298.15 K, from a machine-learned potential, ±0.01 eV)

C14H18ClF2N3O:

isomer,enthalpy above the lowest of these (eV)
O/N=C\[C@H]1CC[C@](CCCc2nccc(Cl)n2)(C(F)F)C1,0.053
O/N=C/[C@H]1CC[C@](CCCc2nccc(Cl)n2)(C(F)F)C1,0.000
O/N=C\[C@H]1CC[C@@](CCCc2nccc(Cl)n2)(C(F)F)C1,0.052
O/N=C/[C@H]1CC[C@@](CCCc2nccc(Cl)n2)(C(F)F)C1,0.024

C3H5BrN2O:

isomer,enthalpy above the lowest of these (eV)
NC(=O)[C@H]1C[N@@]1Br,0.181
NC(=O)[C@H]1C[N@]1Br,0.000